**Computed geometry (gas phase, Å, at the energy minimum)**

46
C16H24N2O4
C 0.6913 3.4172 -0.6986
H 1.3949 0.4640 1.8637
H -3.0231 1.6681 3.0019
H -0.6504 -2.6651 2.2423
H -0.4683 1.1316 0.6980
C -2.0460 -0.1641 0.2253
O 2.7743 1.9204 2.3825
C 0.3755 -2.4875 -3.6795
N 1.3693 -3.1503 -4.3399
H -1.1155 -1.3929 -1.8799
O 1.0056 2.6146 0.4232
H -3.2695 -0.0749 2.9973
H 2.3078 -3.1294 -3.9898
H -2.8452 -1.8378 1.3262
C 2.0960 -0.8608 -2.7523
H 0.0222 4.1991 -0.3516
N -0.7865 0.5127 -0.0294
C -2.9303 0.7822 1.0407
H -0.0534 -0.7396 3.7421
C 1.4829 0.5802 -0.8867
C 0.8151 -1.4080 -2.7397
C 2.2858 0.9625 1.4691
H -2.5401 -0.3093 -0.7384
H 0.1952 2.8310 -1.4749
H -1.6774 -2.2896 0.1081
H 1.5958 3.8700 -1.1133
H 3.0671 0.2180 1.3305
H -3.9792 0.5364 0.8618
O -0.7996 -2.7509 -3.8598
H 0.1697 -1.3485 1.4342
H -2.7713 1.7933 0.6636
C 2.4020 0.1308 -1.8280
H -1.7501 -1.2250 3.7938
C -0.1306 -0.9544 -1.8295
C 0.1719 0.0412 -0.8899
O -1.3227 0.5721 2.8932
H 2.1298 2.6336 2.3925
C -0.7674 -1.6285 1.9166
C 1.9537 1.5974 0.1275
C -0.9743 -0.7791 3.1610
C -1.8868 -1.5518 0.8830
H 1.0841 -3.9554 -4.8678
H 2.8632 2.0737 -0.2591
H 3.3897 0.5755 -1.8337
C -2.6890 0.7356 2.5472
H 2.8337 -1.1584 -3.4832

Structure: CO[C@@H](CO)c1ccc(C(N)=O)cc1N[C@H]1CCCOCC1